**Calculated bond lengths and angles (gas phase, atoms numbered as in the SMILES, hydrogens last)**

O=C(O)c1cnco1:

| bond | length (Å) |
| --- | --- |
| O1=C2 | 1.201 |
| C2-O3 | 1.348 |
| C2-C4 | 1.462 |
| C4:C5 | 1.356 |
| C5:N6 | 1.383 |
| N6:C7 | 1.293 |
| C7:O8 | 1.344 |
| O8:C4 | 1.364 |
| O3-H9 | 0.965 |
| C5-H10 | 1.074 |
| C7-H11 | 1.075 |

| angle | value (degrees) |
| --- | --- |
| O1-C2-O3 | 124.1 |
| O1-C2-C4 | 125.4 |
| O3-C2-C4 | 110.5 |
| C2-C4-C5 | 134.0 |
| C2-C4-O8 | 117.9 |
| C5-C4-O8 | 108.1 |
| C4-C5-N6 | 109.0 |
| C5-N6-C7 | 103.7 |
| N6-C7-O8 | 115.4 |
| C7-O8-C4 | 103.9 |

NCOc1nc(F)nn1C(=O)O:

| bond | length (Å) |
| --- | --- |
| N1-C2 | 1.402 |
| C2-O3 | 1.487 |
| O3-C4 | 1.302 |
| C4:N5 | 1.321 |
| N5:C6 | 1.350 |
| C6-F7 | 1.304 |
| C6:N8 | 1.300 |
| N8:N9 | 1.384 |
| N9-C10 | 1.420 |
| C10=O11 | 1.189 |
| C10-O12 | 1.326 |
| N9:C4 | 1.362 |
| N1-H13 | 1.007 |
| N1-H14 | 1.008 |
| C2-H15 | 1.083 |
| C2-H16 | 1.085 |
| O12-H17 | 0.971 |

| angle | value (degrees) |
| --- | --- |
| N1-C2-O3 | 115.2 |
| C2-O3-C4 | 114.5 |
| O3-C4-N5 | 127.7 |
| O3-C4-N9 | 121.9 |
| N5-C4-N9 | 110.4 |
| C4-N5-C6 | 101.7 |
| N5-C6-F7 | 120.7 |
| N5-C6-N8 | 118.1 |
| F7-C6-N8 | 121.2 |
| C6-N8-N9 | 100.9 |
| N8-N9-C10 | 120.2 |
| N8-N9-C4 | 108.9 |
| C10-N9-C4 | 130.9 |
| N9-C10-O11 | 122.6 |

CC(C)c1nccnc1NO:

| bond | length (Å) |
| --- | --- |
| C1-C2 | 1.532 |
| C2-C3 | 1.522 |
| C2-C4 | 1.507 |
| C4:N5 | 1.318 |
| N5:C6 | 1.348 |
| C6:C7 | 1.375 |
| C7:N8 | 1.344 |
| N8:C9 | 1.320 |
| C9-N10 | 1.391 |
| N10-O11 | 1.412 |
| C9:C4 | 1.420 |
| C1-H12 | 1.091 |
| C1-H13 | 1.089 |
| C1-H14 | 1.090 |
| C2-H15 | 1.094 |
| C3-H16 | 1.088 |
| C3-H17 | 1.089 |
| C3-H18 | 1.090 |
| C6-H19 | 1.080 |
| C7-H20 | 1.081 |
| N10-H21 | 1.011 |
| O11-H22 | 0.976 |

| angle | value (degrees) |
| --- | --- |
| C1-C2-C3 | 110.6 |
| C1-C2-C4 | 109.6 |
| C3-C2-C4 | 112.0 |
| C2-C4-N5 | 119.6 |
| C2-C4-C9 | 120.8 |
| N5-C4-C9 | 119.6 |
| C4-N5-C6 | 118.1 |
| N5-C6-C7 | 121.6 |
| C6-C7-N8 | 121.5 |
| C7-N8-C9 | 116.6 |
| N8-C9-N10 | 116.7 |
| N8-C9-C4 | 122.6 |
| N10-C9-C4 | 120.6 |
| C9-N10-O11 | 113.1 |